Effects of one substituent, computed (gas phase, 298.15 K, from a machine-learned potential, ±2 kJ/mol):

Bond dissociation enthalpy:

substituent     molecule                 product                         bond dissociation enthalpy (kJ/mol)
phenoxy         c1ccc(OCOCOCc2cccs2)cc1  [O]COCOc1ccccc1 + [CH2]c1cccs1  288.2
methylsulfinyl  CS(=O)COCOCc1cccs1       CS(=O)COC[O] + [CH2]c1cccs1     288.3
vinyl           C=CCOCOCc1cccs1          C=CCOC[O] + [CH2]c1cccs1        290.4
H               COCOCc1cccs1             COC[O] + [CH2]c1cccs1           293.2
tert-butyl      CC(C)(C)COCOCc1cccs1     CC(C)(C)COC[O] + [CH2]c1cccs1   295.2
acetoxy         CC(=O)OCOCOCc1cccs1      CC(=O)OCOC[O] + [CH2]c1cccs1    297.1
chloromethyl    ClCCOCOCc1cccs1          [O]COCCCl + [CH2]c1cccs1        297.1

Hydrogenation of the C#C bond to C=C with [H][H]:

substituent     molecule          product           reaction enthalpy (kJ/mol)
bromo           CCC#CCBr          CCC=CCBr          -173.6
methylsulfonyl  CCC#CCS(C)(=O)=O  CCC=CCS(C)(=O)=O  -172.5
methylthio      CCC#CCSC          CCC=CCSC          -169.9
acetamido       CCC#CCNC(C)=O     CCC=CCNC(C)=O     -168.4
dimethylamino   CCC#CCN(C)C       CCC=CCN(C)C       -164.9
methylsulfinyl  CCC#CCS(C)=O      CCC=CCS(C)=O      -164.8
fluoromethyl    CCC#CCCF          CCC=CCCF          -161.7
H               CC#CCC            CC=CCC            -160.2

Proton affinity:

substituent  molecule                 product                      proton affinity (kJ/mol)
formyl       O=Cc1ccncc1Cc1ccccc1     O=Cc1cc[nH+]cc1Cc1ccccc1     929.4
acetyl       CC(=O)c1ccncc1Cc1ccccc1  CC(=O)c1cc[nH+]cc1Cc1ccccc1  940.8
fluoro       Fc1ccncc1Cc1ccccc1       Fc1cc[nH+]cc1Cc1ccccc1       943.7
bromo        Brc1ccncc1Cc1ccccc1      Brc1cc[nH+]cc1Cc1ccccc1      944.8
mercapto     Sc1ccncc1Cc1ccccc1       Sc1cc[nH+]cc1Cc1ccccc1       959.3
isopropyl    CC(C)c1ccncc1Cc1ccccc1   CC(C)c1cc[nH+]cc1Cc1ccccc1   970.2
hydroxy      Oc1ccncc1Cc1ccccc1       Oc1cc[nH+]cc1Cc1ccccc1       972.8
aminomethyl  NCc1ccncc1Cc1ccccc1      NCc1cc[nH+]cc1Cc1ccccc1      975.2